# Conformers, computed (isolated molecules, atoms numbered as in the SMILES, hydrogens last, ±0.4 kJ/mol)

## NCc1cccc(C(=O)c2ccncc2)c1

conformer: shape, ΔE (kJ/mol)
1: H17-N1-C2-C3 176°; N1-C2-C3-C4 -44°; C6-C7-C8-O9 152°; C7-C8-C10-C11 148°, 0.0
2: H17-N1-C2-C3 176°; N1-C2-C3-C4 125°; C6-C7-C8-O9 24°; C7-C8-C10-C11 33°, 0.1
3: H17-N1-C2-C3 67°; N1-C2-C3-C4 44°; C6-C7-C8-O9 153°; C7-C8-C10-C11 -36°, 0.3
4: H17-N1-C2-C3 -67°; N1-C2-C3-C4 -42°; C6-C7-C8-O9 25°; C7-C8-C10-C11 36°, 0.9
5: H17-N1-C2-C3 -57°; N1-C2-C3-C4 93°; C6-C7-C8-O9 -150°; C7-C8-C10-C11 -150°, 1.8

## NCc1cccc([C@@H](C[C@@H]2CCOC2)C(=O)O)n1

1: H19-N1-C2-C3 60°; N1-C2-C3-C4 111°; C6-C7-C8-C9 103°; C7-C8-C9-C10 -178°; C8-C9-C10-C11 178°; hydrogen bond O17-H···N18 1.78 Å, 0.0
2: H19-N1-C2-C3 60°; N1-C2-C3-C4 -119°; C6-C7-C8-C9 114°; C7-C8-C9-C10 -58°; C8-C9-C10-C11 -164°; hydrogen bond O17-H···N18 1.84 Å, 1.7
3: H19-N1-C2-C3 178°; N1-C2-C3-C4 162°; C6-C7-C8-C9 101°; C7-C8-C9-C10 -179°; C8-C9-C10-C11 177°; hydrogen bond O17-H···N18 1.78 Å, 6.2
4: H19-N1-C2-C3 -62°; N1-C2-C3-C4 131°; C6-C7-C8-C9 105°; C7-C8-C9-C10 -172°; C8-C9-C10-C11 177°, 7.2
5: H19-N1-C2-C3 -62°; N1-C2-C3-C4 126°; C6-C7-C8-C9 147°; C7-C8-C9-C10 -163°; C8-C9-C10-C11 -69°, 11.3

## NCc1cccc([C@@H](C[C@H]2CCOC2)C(=O)O)n1

1: H19-N1-C2-C3 -76°; N1-C2-C3-C4 -17°; C6-C7-C8-C9 77°; C7-C8-C9-C10 71°; C8-C9-C10-C11 172°; hydrogen bond O17-H···N18 1.70 Å, 0.0
2: H19-N1-C2-C3 -58°; N1-C2-C3-C4 165°; C6-C7-C8-C9 84°; C7-C8-C9-C10 63°; C8-C9-C10-C11 164°; hydrogen bond O17-H···N18 1.70 Å, 2.3
3: H19-N1-C2-C3 -167°; N1-C2-C3-C4 19°; C6-C7-C8-C9 84°; C7-C8-C9-C10 61°; C8-C9-C10-C11 158°; hydrogen bond O17-H···N18 1.71 Å, 2.9
4: H19-N1-C2-C3 -167°; N1-C2-C3-C4 16°; C6-C7-C8-C9 81°; C7-C8-C9-C10 65°; C8-C9-C10-C11 84°; hydrogen bond O17-H···N18 1.71 Å, 4.0
5: H19-N1-C2-C3 176°; N1-C2-C3-C4 116°; C6-C7-C8-C9 -11°; C7-C8-C9-C10 -163°; C8-C9-C10-C11 74°; hydrogen bond O17-H···N18 1.87 Å, 7.0

## NCc1cccc(COc2nnccc2C(=O)c2c[nH]nn2)c1

1: H24-N1-C2-C3 -47°; N1-C2-C3-C4 82°; C6-C7-C8-O9 -171°; C7-C8-O9-C10 162°; C8-O9-C10-N11 17°; hydrogen bond N20-H···N1 1.91 Å, 0.0
2: H24-N1-C2-C3 -73°; N1-C2-C3-C4 -110°; C6-C7-C8-O9 79°; C7-C8-O9-C10 167°; C8-O9-C10-N11 17°; hydrogen bond N20-H···N1 2.09 Å, 0.7
3: H24-N1-C2-C3 -57°; N1-C2-C3-C4 82°; C6-C7-C8-O9 -155°; C7-C8-O9-C10 153°; C8-O9-C10-N11 0°; hydrogen bond N20-H···N1 1.90 Å, 7.8
4: H24-N1-C2-C3 59°; N1-C2-C3-C4 90°; C6-C7-C8-O9 65°; C7-C8-O9-C10 74°; C8-O9-C10-N11 9°, 26.3

## NCc1cccc(N)c1OC(F)(F)F

1: H15-N1-C2-C3 62°; N1-C2-C3-C4 106°; C6-C7-N8-H22 25°; C7-C9-O10-C11 91°; C9-O10-C11-F12 51°, 0.0
2: H15-N1-C2-C3 -177°; N1-C2-C3-C4 59°; C6-C7-N8-H22 -159°; C7-C9-O10-C11 -95°; C9-O10-C11-F12 64°, 2.4
3: H15-N1-C2-C3 -63°; N1-C2-C3-C4 98°; C6-C7-N8-H22 159°; C7-C9-O10-C11 92°; C9-O10-C11-F12 52°, 7.6

## NCc1cccc(NC(=O)Nc2ccc(N)cc2)n1

1: H20-N1-C2-C3 -61°; N1-C2-C3-C4 115°; C6-C7-N8-C9 176°; C7-N8-C9-O10 -178°; N8-C9-N11-C12 -179°; hydrogen bond N11-H···N19 1.87 Å, 0.0
2: H20-N1-C2-C3 168°; N1-C2-C3-C4 -17°; C6-C7-N8-C9 176°; C7-N8-C9-O10 -177°; N8-C9-N11-C12 -179°; hydrogen bond N11-H···N19 1.87 Å, 0.5
3: H20-N1-C2-C3 -180°; N1-C2-C3-C4 138°; C6-C7-N8-C9 -172°; C7-N8-C9-O10 176°; N8-C9-N11-C12 178°; hydrogen bond N11-H···N19 1.85 Å, 3.4
4: H20-N1-C2-C3 56°; N1-C2-C3-C4 114°; C6-C7-N8-C9 178°; C7-N8-C9-O10 180°; N8-C9-N11-C12 -179°; hydrogen bond N11-H···N19 1.87 Å, 3.6
5: H20-N1-C2-C3 53°; N1-C2-C3-C4 123°; C6-C7-N8-C9 6°; C7-N8-C9-O10 -2°; N8-C9-N11-C12 180°, 16.3